Computed forces (kJ/mol/nm, ±9) and positions (nm), distorted molecules. Atoms in the order of the SMILES, hydrogens last

**NCOC(=O)OCC1CCC1**

Energy above the relaxed shape: 35.3 kJ/mol

24
forces, positions
N -7 20 -13 0.2115 0.3196 -0.1174
C 8 -17 15 0.2503 0.2128 -0.2016
O 9 15 5 0.1529 0.1045 -0.2136
C -22 -28 -29 0.1416 0.0304 -0.1039
O 14 13 23 0.2037 0.0461 -0.0015
O 2 10 2 0.0507 -0.0642 -0.1261
C 0 -33 0 0.0237 -0.1502 -0.0136
C 7 -62 33 -0.0736 -0.0867 0.0818
C 1334 -5481 1852 -0.2180 -0.0607 0.0340
C 18 -65 -17 -0.2667 -0.1039 0.1741
C 6 23 25 -0.1316 -0.1764 0.1936
H 2 -6 4 0.1258 0.3633 -0.1478
H 2 -3 4 0.2029 0.2894 -0.0216
H -1 0 -3 0.3430 0.1694 -0.1655
H -3 3 -10 0.2610 0.2468 -0.3039
H -7 4 -3 0.1176 -0.1751 0.0357
H 7 15 10 -0.0192 -0.2397 -0.0583
H -10 -3 -15 -0.0300 0.0036 0.1247
H -1413 5698 -1939 -0.2403 0.0271 0.0032
H 28 -91 34 -0.2469 -0.1334 -0.0420
H -4 3 -5 -0.2752 -0.0184 0.2409
H 18 0 12 -0.3577 -0.1632 0.1805
H 13 -14 15 -0.0846 -0.1727 0.2915
H -1 -5 -3 -0.1378 -0.2802 0.1606

**N/C=C/C(=O)OCCc1ccccc1**

Energy above the relaxed shape: 136.0 kJ/mol

27
forces, positions
N 6 26 8 -0.1036 -0.5405 -0.2367
C -39 -41 -12 -0.1103 -0.4205 -0.1719
C 32 4 -8 -0.0059 -0.3490 -0.1267
C 11 13 25 -0.0320 -0.2257 -0.0533
O -13 2 -5 -0.1410 -0.1795 -0.0272
O -1 -3 -1 0.0837 -0.1665 -0.0162
C 9 1 -11 0.0695 -0.0436 0.0560
C 104 5 -40 0.0455 0.0736 -0.0380
C 246 -736 -524 0.0355 0.2014 0.0403
C 1618 -3649 -2760 -0.0862 0.2402 0.0966
C -10054 3062 4518 -0.0764 0.3498 0.1650
C 4469 1750 3 0.0174 0.4340 0.1955
C 913 377 3 0.1392 0.3962 0.1401
C 75 8 -16 0.1479 0.2806 0.0633
H 0 1 0 -0.0150 -0.5699 -0.2735
H -2 -3 -1 -0.1837 -0.5701 -0.2889
H 11 3 0 -0.2102 -0.3838 -0.1523
H -11 1 2 0.0967 -0.3790 -0.1419
H -6 -7 2 -0.0123 -0.0525 0.1273
H 1 -1 2 0.1633 -0.0313 0.1096
H 13 -21 -10 0.1276 0.0789 -0.1096
H -7 0 -4 -0.0467 0.0556 -0.0930
H -66 323 224 -0.1741 0.1792 0.0795
H 2937 -892 -1313 -0.1905 0.3844 0.2161
H -342 -190 -36 0.0103 0.5238 0.2551
H 118 -37 -53 0.2272 0.4568 0.1564
H -23 5 8 0.2429 0.2518 0.0199